Calculated forces (meV/Å, ±9) and positions (Å), a distorted molecule. Atoms in the order of the SMILES, hydrogens last

**CC(=O)CC#CC[N+](=O)[O-]**

Energy above the relaxed shape: 257 meV

C1: force (-1067, -2278, -1373); at (-0.997, -0.869, -1.772)
C2: force (448, 2331, 70); at (-1.183, -1.950, -0.699)
O3: force (-226, -1745, -221); at (-1.298, -3.100, -0.950)
C4: force (-1090, -421, -1113); at (-1.239, -1.434, 0.765)
C5: force (937, 1055, 533); at (-0.346, -0.352, 1.002)
C6: force (-429, -532, -365); at (0.419, 0.562, 1.204)
C7: force (1850, -123, -704); at (1.346, 1.636, 1.369)
N8: force (-363, -48, 1978); at (1.968, 2.163, 0.017)
O9: force (114, 150, 103); at (2.778, 3.060, 0.139)
O10: force (-417, -643, -1560); at (1.607, 1.652, -0.994)
H11: force (251, 780, 1544); at (-1.101, -1.375, -2.797)
H12: force (1022, 550, 102); at (-0.055, -0.403, -1.674)
H13: force (-347, 481, 124); at (-1.769, -0.129, -1.679)
H14: force (270, -541, 437); at (-1.098, -2.265, 1.420)
H15: force (2, 61, 45); at (-2.273, -1.103, 0.899)
H16: force (-580, 975, 480); at (0.948, 2.505, 1.811)
H17: force (-374, -52, -77); at (2.252, 1.363, 1.927)

Bond to hydrogen, length, relaxed length, force on H away from its neighbour:
C1–H11 1.148 1.085 -1745
C1–H12 1.056 1.090 1164
C1–H13 1.073 1.091 592
C4–H14 1.067 1.088 725
C4–H15 1.094 1.093 22
C7–H16 1.053 1.086 1225
C7–H17 1.099 1.088 -335